**Geometry (computed, gas phase, Å, at the energy minimum)**

11
C3H5FOS
C 0.09 -0.58 -1.52
O 1.20 0.49 0.44
H -0.68 -1.32 -1.74
H -0.50 1.47 2.91
H 0.46 -1.49 0.43
S -0.66 0.22 2.46
F -0.34 0.64 -2.00
C -0.19 0.57 0.78
C 0.32 -0.52 -0.04
H 1.01 -0.84 -2.03
H -0.71 1.38 0.30
SMILES: FC[C@H]1O[C@@H]1S